# Computed bond dissociation enthalpies (isolated molecules, 298.15 K, some bonds left out, ±1.7 kJ/mol)

## CC(=[N+]=[N-])c1ccco1

| bond | radicals formed | bond dissociation enthalpy (kJ/mol) |
| --- | --- | --- |
| C-H | CC(=[N+]=[N-])c1cc[c]o1 + hydrogen atom, [H] | 504 |
| C-H | CC(=[N+]=[N-])c1[c]cco1 + hydrogen atom, [H] | 504 |
| C-H | CC(=[N+]=[N-])c1c[c]co1 + hydrogen atom, [H] | 501 |
| C-C | methyl radical, [CH3] + [N-]=[N+]=[C]c1ccco1 | 330 |
| C-H | [CH2]C(=[N+]=[N-])c1ccco1 + hydrogen atom, [H] | 313 |

## CC=CC

| bond | radicals formed | bond dissociation enthalpy (kJ/mol) |
| --- | --- | --- |
| C-H | C[C]=CC + hydrogen atom, [H] | 453 |
| C-C | methyl radical, [CH3] + [CH]=CC | 424 |
| C-H | [CH2]C=CC + hydrogen atom, [H] | 364 |

## CC(=O)NBCC(F)F

| bond | radicals formed | bond dissociation enthalpy (kJ/mol) |
| --- | --- | --- |
| B-N | CC([NH])=O + [BH]CC(F)F | 593 |
| C-F | CC(=O)NBC[CH]F + fluorine atom, [F] | 506 |
| N-H | CC(=O)[N]BCC(F)F + hydrogen atom, [H] | 470 |
| C-B | [BH]NC(C)=O + [CH2]C(F)F | 446 |
| B-H | CC(=O)N[B]CC(F)F + hydrogen atom, [H] | 444 |
| C-N | acetyl radical, C[C]=O + [NH]BCC(F)F | 428 |
| C-H | CC(=O)NBC[C](F)F + hydrogen atom, [H] | 422 |
| C-H | [CH2]C(=O)NBCC(F)F + hydrogen atom, [H] | 411 |
| C-H | CC(=O)NB[CH]C(F)F + hydrogen atom, [H] | 406 |
| C-C | [CH2]BNC(C)=O + F[CH]F | 376 |
| C-C | methyl radical, [CH3] + O=[C]NBCC(F)F | 373 |

## methyl nitrite, CON=O

| bond | radicals formed | bond dissociation enthalpy (kJ/mol) |
| --- | --- | --- |
| C-H | [CH2]ON=O + hydrogen atom, [H] | 407 |
| C-O | methyl radical, [CH3] + [O]N=O | 241 |
| N-O | methoxy radical, C[O] + [N]=O | 173 |

## NCC=S

| bond | radicals formed | bond dissociation enthalpy (kJ/mol) |
| --- | --- | --- |
| N-H | [NH]CC=S + hydrogen atom, [H] | 422 |
| C-H | NC[C]=S + hydrogen atom, [H] | 384 |
| C-C | [CH2]N + [CH]=S | 331 |
| C-N | amino radical, [NH2] + [CH2]C=S | 282 |
| C-H | N[CH]C=S + hydrogen atom, [H] | 266 |

## N=C=NCCO

| bond | radicals formed | bond dissociation enthalpy (kJ/mol) |
| --- | --- | --- |
| O-H | N=C=NCC[O] + hydrogen atom, [H] | 441 |
| C-H | N=C=NC[CH]O + hydrogen atom, [H] | 400 |
| C-O | [CH2]CN=C=N + hydroxyl radical, [OH] | 399 |
| C-H | N=C=N[CH]CO + hydrogen atom, [H] | 386 |
| N-H | [N]=C=NCCO + hydrogen atom, [H] | 369 |
| C-C | [CH2]N=C=N + [CH2]O | 336 |
| C-N | [N]=C=N + [CH2]CO | 315 |